Calculated bond lengths and angles (isolated molecules, atoms numbered as in the SMILES, hydrogens last)

**C[C@@H](CCS)c1ccccc1**

| bond | length (Å) |
| --- | --- |
| C1-C2 | 1.526 |
| C2-C3 | 1.531 |
| C3-C4 | 1.521 |
| C4-S5 | 1.816 |
| C2-C6 | 1.511 |
| C6:C7 | 1.394 |
| C7:C8 | 1.392 |
| C8:C9 | 1.389 |
| C9:C10 | 1.392 |
| C10:C11 | 1.390 |
| C11:C6 | 1.397 |
| C1-H12 | 1.091 |
| C1-H13 | 1.090 |
| C1-H14 | 1.089 |
| C2-H15 | 1.092 |
| C3-H16 | 1.095 |
| C3-H17 | 1.093 |
| C4-H18 | 1.088 |
| C4-H19 | 1.090 |
| S5-H20 | 1.338 |
| C7-H21 | 1.083 |
| C8-H22 | 1.081 |
| C9-H23 | 1.081 |
| C10-H24 | 1.081 |
| C11-H25 | 1.082 |

| angle | value (degrees) |
| --- | --- |
| C1-C2-C3 | 110.3 |
| C1-C2-C6 | 112.0 |
| C3-C2-C6 | 111.1 |
| C2-C3-C4 | 114.5 |
| C3-C4-S5 | 114.6 |
| C2-C6-C7 | 120.5 |
| C2-C6-C11 | 121.2 |
| C7-C6-C11 | 118.4 |
| C6-C7-C8 | 121.0 |
| C7-C8-C9 | 120.1 |
| C8-C9-C10 | 119.5 |
| C9-C10-C11 | 120.2 |
| C10-C11-C6 | 120.9 |

**CN[C@@H]1CC[C@@H](OC)C1**

| bond | length (Å) |
| --- | --- |
| C1-N2 | 1.455 |
| N2-C3 | 1.461 |
| C3-C4 | 1.526 |
| C4-C5 | 1.535 |
| C5-C6 | 1.547 |
| C6-O7 | 1.419 |
| O7-C8 | 1.408 |
| C6-C9 | 1.528 |
| C9-C3 | 1.524 |
| C1-H10 | 1.088 |
| C1-H11 | 1.098 |
| C1-H12 | 1.088 |
| N2-H13 | 1.012 |
| C3-H14 | 1.099 |
| C4-H15 | 1.091 |
| C4-H16 | 1.090 |
| C5-H17 | 1.088 |
| C5-H18 | 1.089 |
| C6-H19 | 1.094 |
| C8-H20 | 1.094 |
| C8-H21 | 1.086 |
| C8-H22 | 1.095 |
| C9-H23 | 1.088 |
| C9-H24 | 1.091 |

| angle | value (degrees) |
| --- | --- |
| C1-N2-C3 | 113.2 |
| N2-C3-C4 | 109.3 |
| N2-C3-C9 | 110.4 |
| C4-C3-C9 | 101.8 |
| C3-C4-C5 | 104.2 |
| C4-C5-C6 | 105.4 |
| C5-C6-O7 | 113.5 |
| C5-C6-C9 | 105.6 |
| O7-C6-C9 | 108.1 |
| C6-O7-C8 | 112.1 |
| C6-C9-C3 | 105.0 |

**CC(=O)NCC#Cc1ccc(Cl)cc1**

| bond | length (Å) |
| --- | --- |
| C1-C2 | 1.508 |
| C2=O3 | 1.219 |
| C2-N4 | 1.357 |
| N4-C5 | 1.452 |
| C5-C6 | 1.459 |
| C6#C7 | 1.208 |
| C7-C8 | 1.430 |
| C8:C9 | 1.399 |
| C9:C10 | 1.387 |
| C10:C11 | 1.389 |
| C11-Cl12 | 1.729 |
| C11:C13 | 1.389 |
| C13:C14 | 1.387 |
| C14:C8 | 1.398 |
| C1-H15 | 1.088 |
| C1-H16 | 1.086 |
| C1-H17 | 1.088 |
| N4-H18 | 1.003 |
| C5-H19 | 1.091 |
| C5-H20 | 1.090 |
| C9-H21 | 1.080 |
| C10-H22 | 1.080 |
| C13-H23 | 1.080 |
| C14-H24 | 1.080 |

| angle | value (degrees) |
| --- | --- |
| C1-C2-O3 | 122.7 |
| C1-C2-N4 | 115.9 |
| O3-C2-N4 | 121.4 |
| C2-N4-C5 | 120.0 |
| N4-C5-C6 | 110.3 |
| C5-C6-C7 | 178.8 |
| C6-C7-C8 | 179.4 |
| C7-C8-C9 | 120.4 |
| C7-C8-C14 | 120.5 |
| C9-C8-C14 | 119.1 |
| C8-C9-C10 | 120.6 |
| C9-C10-C11 | 119.2 |
| C10-C11-Cl12 | 119.4 |
| C10-C11-C13 | 121.2 |

**C=C(CO/C=C/C(=O)O)C(F)F**

| bond | length (Å) |
| --- | --- |
| C1=C2 | 1.330 |
| C2-C3 | 1.496 |
| C3-O4 | 1.418 |
| O4-C5 | 1.338 |
| C5=C6 | 1.341 |
| C6-C7 | 1.466 |
| C7=O8 | 1.207 |
| C7-O9 | 1.352 |
| C2-C10 | 1.492 |
| C10-F11 | 1.362 |
| C10-F12 | 1.362 |
| C1-H13 | 1.078 |
| C1-H14 | 1.081 |
| C3-H15 | 1.093 |
| C3-H16 | 1.093 |
| C5-H17 | 1.081 |
| C6-H18 | 1.077 |
| O9-H19 | 0.965 |
| C10-H20 | 1.088 |

| angle | value (degrees) |
| --- | --- |
| C1-C2-C3 | 125.0 |
| C1-C2-C10 | 119.9 |
| C3-C2-C10 | 115.1 |
| C2-C3-O4 | 109.0 |
| C3-O4-C5 | 116.1 |
| O4-C5-C6 | 127.5 |
| C5-C6-C7 | 117.7 |
| C6-C7-O8 | 126.6 |
| C6-C7-O9 | 111.2 |
| O8-C7-O9 | 122.3 |
| C2-C10-F11 | 110.4 |
| C2-C10-F12 | 110.3 |
| F11-C10-F12 | 106.1 |

**C=C(CO/C=C\C(=O)O)C(F)F**

| bond | length (Å) |
| --- | --- |
| C1=C2 | 1.331 |
| C2-C3 | 1.497 |
| C3-O4 | 1.420 |
| O4-C5 | 1.335 |
| C5=C6 | 1.341 |
| C6-C7 | 1.464 |
| C7=O8 | 1.207 |
| C7-O9 | 1.356 |
| C2-C10 | 1.490 |
| C10-F11 | 1.364 |
| C10-F12 | 1.364 |
| C1-H13 | 1.080 |
| C1-H14 | 1.081 |
| C3-H15 | 1.093 |
| C3-H16 | 1.093 |
| C5-H17 | 1.085 |
| C6-H18 | 1.077 |
| O9-H19 | 0.965 |
| C10-H20 | 1.088 |

| angle | value (degrees) |
| --- | --- |
| C1-C2-C3 | 124.0 |
| C1-C2-C10 | 120.4 |
| C3-C2-C10 | 115.6 |
| C2-C3-O4 | 107.9 |
| C3-O4-C5 | 115.5 |
| O4-C5-C6 | 123.3 |
| C5-C6-C7 | 123.7 |
| C6-C7-O8 | 127.2 |
| C6-C7-O9 | 110.7 |
| O8-C7-O9 | 122.0 |
| C2-C10-F11 | 110.5 |
| C2-C10-F12 | 110.4 |
| F11-C10-F12 | 106.0 |

**COC(=O)[C@@H](c1nn[nH]n1)c1cccc2c1CC2**

| bond | length (Å) |
| --- | --- |
| C1-O2 | 1.433 |
| O2-C3 | 1.337 |
| C3=O4 | 1.203 |
| C3-C5 | 1.522 |
| C5-C6 | 1.492 |
| C6:N7 | 1.355 |
| N7:N8 | 1.307 |
| N8:N9 | 1.317 |
| N9:N10 | 1.322 |
| C5-C11 | 1.512 |
| C11:C12 | 1.400 |
| C12:C13 | 1.397 |
| C13:C14 | 1.398 |
| C14:C15 | 1.383 |
| C15:C16 | 1.389 |
| C16-C17 | 1.517 |
| C17-C18 | 1.573 |
| N10:C6 | 1.325 |
| C16:C11 | 1.386 |
| C18-C15 | 1.518 |
| C1-H19 | 1.083 |
| C1-H20 | 1.086 |
| C1-H21 | 1.087 |
| C5-H22 | 1.089 |
| N9-H23 | 1.005 |
| C12-H24 | 1.083 |
| C13-H25 | 1.081 |
| C14-H26 | 1.081 |
| C17-H27 | 1.088 |
| C17-H28 | 1.088 |
| C18-H29 | 1.089 |
| C18-H30 | 1.089 |

| angle | value (degrees) |
| --- | --- |
| C1-O2-C3 | 114.3 |
| O2-C3-O4 | 124.4 |
| O2-C3-C5 | 110.4 |
| O4-C3-C5 | 125.1 |
| C3-C5-C6 | 109.9 |
| C3-C5-C11 | 108.8 |
| C6-C5-C11 | 113.6 |
| C5-C6-N7 | 122.1 |
| C5-C6-N10 | 125.5 |
| N7-C6-N10 | 112.3 |
| C6-N7-N8 | 106.4 |
| N7-N8-N9 | 105.4 |
| N8-N9-N10 | 115.1 |
| N9-N10-C6 | 100.8 |